Bond strengths (computed, isolated molecules, 298.15 K, machine-learned potential, ±0.5 kcal/mol)

**[SiH3]c1ccno1**

| bond | radicals formed | bond dissociation enthalpy (kcal/mol) |
| --- | --- | --- |
| C-H | [SiH3]c1[c]cno1 + [H] (hydrogen atom) | 121.1 |
| C-H | [SiH3]c1c[c]no1 + [H] (hydrogen atom) | 117.1 |
| C-Si | [SiH3] + [c]1ccno1 | 105.7 |
| Si-H | [SiH2]c1ccno1 + [H] (hydrogen atom) | 90.9 |

**c1c(C2CO2)noc1C1CO1**

| bond | radicals formed | bond dissociation enthalpy (kcal/mol) |
| --- | --- | --- |
| C-H | [c]1c(C2CO2)noc1C1CO1 + [H] (hydrogen atom) | 122.6 |
| C-C | [c]1cc(C2CO2)no1 + [CH]1CO1 | 115.7 |
| C-C | [c]1cc(C2CO2)on1 + [CH]1CO1 | 114.2 |
| C-H | [CH]1OC1c1cc(C2CO2)no1 + [H] (hydrogen atom) | 104.3 |
| C-H | [CH]1OC1c1cc(C2CO2)on1 + [H] (hydrogen atom) | 104.0 |
| C-H | c1c([C]2CO2)noc1C1CO1 + [H] (hydrogen atom) | 100.5 |
| C-H | c1c(C2CO2)noc1[C]1CO1 + [H] (hydrogen atom) | 98.3 |

**c1cc(-c2ccno2)ccn1**

| bond | radicals formed | bond dissociation enthalpy (kcal/mol) |
| --- | --- | --- |
| C-C | [c]1ccncc1 + [c]1ccno1 | 125.0 |
| C-H | [c]1cnoc1-c1ccncc1 + [H] (hydrogen atom) | 121.3 |
| C-H | [c]1cc(-c2ccncc2)on1 + [H] (hydrogen atom) | 117.3 |
| C-H | [c]1cnccc1-c1ccno1 + [H] (hydrogen atom) | 113.4 |
| C-H | [c]1cc(-c2ccno2)ccn1 + [H] (hydrogen atom) | 107.8 |